Computed conformers (isolated molecules, atoms numbered as in the SMILES, hydrogens last, from a machine-learned potential, ±0.4 kJ/mol)

**OCC/C=C\OCCl**

conformer: shape | relative energy (kJ/mol)
1: H9-O1-C2-C3 50°; O1-C2-C3-C4 -68°; C2-C3-C4-C5 101°; C4-C5-O6-C7 -155°; C5-O6-C7-Cl8 70° | 0.00
2: H9-O1-C2-C3 -70°; O1-C2-C3-C4 59°; C2-C3-C4-C5 76°; C4-C5-O6-C7 -157°; C5-O6-C7-Cl8 74° | 4.05
3: H9-O1-C2-C3 74°; O1-C2-C3-C4 -64°; C2-C3-C4-C5 -12°; C4-C5-O6-C7 159°; C5-O6-C7-Cl8 -76° | 4.38
4: H9-O1-C2-C3 -65°; O1-C2-C3-C4 59°; C2-C3-C4-C5 85°; C4-C5-O6-C7 167°; C5-O6-C7-Cl8 -73° | 4.87
5: H9-O1-C2-C3 64°; O1-C2-C3-C4 177°; C2-C3-C4-C5 97°; C4-C5-O6-C7 -166°; C5-O6-C7-Cl8 74° | 5.41

**OCC/C=C\OCc1ccc(C(F)(F)F)cc1**

1: H18-O1-C2-C3 11°; O1-C2-C3-C4 -71°; C2-C3-C4-C5 76°; C4-C5-O6-C7 -173°; C5-O6-C7-C8 63° | 0.00
2: H18-O1-C2-C3 -52°; O1-C2-C3-C4 63°; C2-C3-C4-C5 -94°; C4-C5-O6-C7 -173°; C5-O6-C7-C8 -168° | 0.95
3: H18-O1-C2-C3 -66°; O1-C2-C3-C4 77°; C2-C3-C4-C5 -20°; C4-C5-O6-C7 146°; C5-O6-C7-C8 -73° | 1.13
4: H18-O1-C2-C3 -70°; O1-C2-C3-C4 74°; C2-C3-C4-C5 -14°; C4-C5-O6-C7 159°; C5-O6-C7-C8 -71° | 1.81
5: H18-O1-C2-C3 -70°; O1-C2-C3-C4 72°; C2-C3-C4-C5 -8°; C4-C5-O6-C7 161°; C5-O6-C7-C8 176° | 2.68

**OCC/C=C\OCc1ccncc1**

1: H14-O1-C2-C3 -25°; O1-C2-C3-C4 -60°; C2-C3-C4-C5 84°; C4-C5-O6-C7 -179°; C5-O6-C7-C8 72° | 0.00
2: H14-O1-C2-C3 74°; O1-C2-C3-C4 -68°; C2-C3-C4-C5 1°; C4-C5-O6-C7 -167°; C5-O6-C7-C8 70° | 3.18
3: H14-O1-C2-C3 69°; O1-C2-C3-C4 -70°; C2-C3-C4-C5 3°; C4-C5-O6-C7 -167°; C5-O6-C7-C8 180° | 3.67
4: H14-O1-C2-C3 -70°; O1-C2-C3-C4 73°; C2-C3-C4-C5 -13°; C4-C5-O6-C7 162°; C5-O6-C7-C8 -71° | 4.01
5: H14-O1-C2-C3 15°; O1-C2-C3-C4 -70°; C2-C3-C4-C5 82°; C4-C5-O6-C7 166°; C5-O6-C7-C8 173° | 5.47

**OCCCO/C=C/[C@@H]1CO1**

1: H11-O1-C2-C3 -170°; O1-C2-C3-C4 65°; C2-C3-C4-O5 66°; C3-C4-O5-C6 -178°; C4-O5-C6-C7 0° | 0.00
2: H11-O1-C2-C3 -70°; O1-C2-C3-C4 -61°; C2-C3-C4-O5 -66°; C3-C4-O5-C6 177°; C4-O5-C6-C7 1° | 2.54
3: H11-O1-C2-C3 -47°; O1-C2-C3-C4 74°; C2-C3-C4-O5 -60°; C3-C4-O5-C6 -179°; C4-O5-C6-C7 -175° | 3.66
4: H11-O1-C2-C3 50°; O1-C2-C3-C4 -70°; C2-C3-C4-O5 62°; C3-C4-O5-C6 82°; C4-O5-C6-C7 -1° | 4.13
5: H11-O1-C2-C3 -52°; O1-C2-C3-C4 71°; C2-C3-C4-O5 -60°; C3-C4-O5-C6 -77°; C4-O5-C6-C7 170° | 4.57